## Reaction enthalpies from bond strengths (computed, gas phase, 298.15 K, bond dissociation enthalpies in kcal/mol, ±0.5 kcal/mol)

carboxymethyloxirane, O=C(O)CC1CO1 + water, O → O=C(CC1CO1)OO + hydrogen, [H][H]: ΔH 78.6 kcal/mol
  broken: O-H in carboxymethyloxirane, O=C(O)CC1CO1 110.4, O-H in water, O 118.6
  formed: O-O in O=C(CC1CO1)OO 46.3, H-H in hydrogen, [H][H] 104.1

CCc1cc2cccc([N+](=O)[O-])c2[nH]1 + chlorine, ClCl → O=[N+]([O-])c1cccc2cc(CCl)[nH]c12 + chloromethane, CCl: ΔH -18.5 kcal/mol
  broken: C-C in CCc1cc2cccc([N+](=O)[O-])c2[nH]1 75.3, Cl-Cl in chlorine, ClCl 57.8
  formed: C-Cl in O=[N+]([O-])c1cccc2cc(CCl)[nH]c12 68.0, C-Cl in chloromethane, CCl 83.6

C=C(C)CC(N)(O)CCO + methane, C → ethane, CC + C=CCC(N)(O)CCO: ΔH 6.1 kcal/mol
  broken: C-C in C=C(C)CC(N)(O)CCO 98.3, C-H in methane, C 104.7
  formed: C-C in ethane, CC 90.0, C-H in C=CCC(N)(O)CCO 106.9